Enthalpies of isomers of C7H4BrN3O2 (calculated, gas phase, 298.15 K, ±2 kJ/mol):

| isomer | ΔH relative to the lowest isomer listed (kJ/mol) |
| --- | --- |
| O=[N+]([O-])c1ccc2nc(Br)[nH]c2c1 | 0.0 |
| O=[N+]([O-])c1nc2ccc(Br)cc2[nH]1 | 17.5 |